Conformers, calculated (gas phase, atoms numbered as in the SMILES, hydrogens last, ±0.1 kcal/mol)

**O=S(=O)(CN/C=N\O)c1sc2cncc(OC(F)(F)F)c2c1F**

conformer: shape | relative energy (kcal/mol)
- 1: O1-S2-C4-N5 58°; S2-C4-N5-C6 91°; C4-N5-C6-N7 -162°; C6-N7-O8-H28 174°; O1-S2-C9-S10 159° | 0.00
- 2: O1-S2-C4-N5 168°; S2-C4-N5-C6 69°; C4-N5-C6-N7 -161°; C6-N7-O8-H28 180°; O1-S2-C9-S10 134° | 0.51
- 3: O1-S2-C4-N5 56°; S2-C4-N5-C6 90°; C4-N5-C6-N7 -162°; C6-N7-O8-H28 176°; O1-S2-C9-S10 157° | 0.60
- 4: O1-S2-C4-N5 46°; S2-C4-N5-C6 87°; C4-N5-C6-N7 21°; C6-N7-O8-H28 178°; O1-S2-C9-S10 152° | 2.12
- 5: O1-S2-C4-N5 45°; S2-C4-N5-C6 87°; C4-N5-C6-N7 22°; C6-N7-O8-H28 178°; O1-S2-C9-S10 153° | 2.72

**O=S(=O)(CNC[C@@H]1C[C@@H]2CCCC[C@H]2O1)c1ccc(CCO)cn1**

- 1: O1-S2-C4-N5 -53°; S2-C4-N5-C6 95°; C4-N5-C6-C7 -163°; N5-C6-C7-C8 68°; O1-S2-C16-C17 -20°; C8 on C9 equatorial; O15 on C14 equatorial | 0.00
- 2: O1-S2-C4-N5 77°; S2-C4-N5-C6 -68°; C4-N5-C6-C7 -73°; N5-C6-C7-C8 -177°; O1-S2-C16-C17 -118°; C8 on C9 equatorial; O15 on C14 equatorial | 3.98
- 3: O1-S2-C4-N5 172°; S2-C4-N5-C6 -75°; C4-N5-C6-C7 -174°; N5-C6-C7-C8 -175°; O1-S2-C16-C17 -23°; C8 on C9 equatorial; O15 on C14 equatorial | 5.53
- 4: O1-S2-C4-N5 173°; S2-C4-N5-C6 -72°; C4-N5-C6-C7 -161°; N5-C6-C7-C8 -175°; O1-S2-C16-C17 -17°; C8 on C9 equatorial; O15 on C14 equatorial | 5.62
- 5: O1-S2-C4-N5 -173°; S2-C4-N5-C6 68°; C4-N5-C6-C7 75°; N5-C6-C7-C8 -77°; O1-S2-C16-C17 33°; C8 on C9 equatorial; O15 on C14 equatorial | 5.77

**O=S(=O)(CNC[C@@H]1C[C@H]2CCCC[C@@H]2O1)c1ccc(CCO)cn1**

- 1: O1-S2-C4-N5 -167°; S2-C4-N5-C6 -63°; C4-N5-C6-C7 -75°; N5-C6-C7-C8 176°; O1-S2-C16-C17 -101°; C8 on C9 equatorial; O15 on C14 equatorial | 0.00
- 2: O1-S2-C4-N5 -141°; S2-C4-N5-C6 -74°; C4-N5-C6-C7 -172°; N5-C6-C7-C8 57°; O1-S2-C16-C17 24°; C8 on C9 equatorial; O15 on C14 equatorial | 1.30
- 3: O1-S2-C4-N5 -33°; S2-C4-N5-C6 -62°; C4-N5-C6-C7 -61°; N5-C6-C7-C8 -68°; O1-S2-C16-C17 -159°; C8 on C9 equatorial; O15 on C14 equatorial | 1.38
- 4: O1-S2-C4-N5 86°; S2-C4-N5-C6 -64°; C4-N5-C6-C7 -71°; N5-C6-C7-C8 -66°; O1-S2-C16-C17 -13°; C8 on C9 equatorial; O15 on C14 equatorial | 1.70
- 5: O1-S2-C4-N5 81°; S2-C4-N5-C6 -68°; C4-N5-C6-C7 -170°; N5-C6-C7-C8 -178°; O1-S2-C16-C17 -113°; C8 on C9 equatorial; O15 on C14 equatorial | 2.36

**O=S(=O)(CNC[C@@H]1C[C@H]2CCCC[C@H]2O1)c1ccc(CCO)cn1**

- 1: O1-S2-C4-N5 -65°; S2-C4-N5-C6 61°; C4-N5-C6-C7 178°; N5-C6-C7-C8 175°; O1-S2-C16-C17 -143°; C8 on C9 equatorial; O15 on C14 axial | 0.00
- 2: O1-S2-C4-N5 -43°; S2-C4-N5-C6 -91°; C4-N5-C6-C7 101°; N5-C6-C7-C8 172°; O1-S2-C16-C17 -22°; C8 on C9 equatorial; O15 on C14 axial | 0.15
- 3: O1-S2-C4-N5 -170°; S2-C4-N5-C6 -74°; C4-N5-C6-C7 -167°; N5-C6-C7-C8 55°; O1-S2-C16-C17 111°; C8 on C9 axial; O15 on C14 equatorial | 0.81
- 4: O1-S2-C4-N5 174°; S2-C4-N5-C6 -77°; C4-N5-C6-C7 -176°; N5-C6-C7-C8 -66°; O1-S2-C16-C17 -16°; C8 on C9 equatorial; O15 on C14 axial | 1.50
- 5: O1-S2-C4-N5 156°; S2-C4-N5-C6 61°; C4-N5-C6-C7 75°; N5-C6-C7-C8 54°; O1-S2-C16-C17 24°; C8 on C9 equatorial; O15 on C14 axial | 1.62